## Conformers (computed, gas phase, atoms numbered as in the SMILES, hydrogens last, machine-learned potential, ±0.1 kcal/mol)

### CC(=O)NCN(C)/C=C/[SiH3]

| conformer | shape | energy above the lowest (kcal/mol) |
| --- | --- | --- |
| 1 | C1-C2-N4-C5 175°; C2-N4-C5-N6 -95°; N4-C5-N6-C7 67°; C5-N6-C8-C9 153° | 0.00 |
| 2 | C1-C2-N4-C5 -176°; C2-N4-C5-N6 94°; N4-C5-N6-C7 -68°; C5-N6-C8-C9 -153° | 0.11 |
| 3 | C1-C2-N4-C5 -174°; C2-N4-C5-N6 94°; N4-C5-N6-C7 -68°; C5-N6-C8-C9 -154° | 0.12 |
| 4 | C1-C2-N4-C5 175°; C2-N4-C5-N6 -96°; N4-C5-N6-C7 75°; C5-N6-C8-C9 -9° | 0.74 |

### CC(=O)NCN(C)/C=C/c1ccc(F)cc1

| conformer | shape | energy above the lowest (kcal/mol) |
| --- | --- | --- |
| 1 | C1-C2-N4-C5 177°; C2-N4-C5-N6 -96°; N4-C5-N6-C7 68°; C5-N6-C8-C9 146°; C8-C9-C10-C11 -20° | 0.00 |
| 2 | C1-C2-N4-C5 -177°; C2-N4-C5-N6 89°; N4-C5-N6-C7 68°; C5-N6-C8-C9 148°; C8-C9-C10-C11 25° | 0.22 |
| 3 | C1-C2-N4-C5 -177°; C2-N4-C5-N6 96°; N4-C5-N6-C7 -67°; C5-N6-C8-C9 -150°; C8-C9-C10-C11 -17° | 0.52 |
| 4 | C1-C2-N4-C5 -177°; C2-N4-C5-N6 97°; N4-C5-N6-C7 -72°; C5-N6-C8-C9 8°; C8-C9-C10-C11 158° | 0.94 |
| 5 | C1-C2-N4-C5 172°; C2-N4-C5-N6 -94°; N4-C5-N6-C7 72°; C5-N6-C8-C9 -8°; C8-C9-C10-C11 -159° | 0.99 |

### CC(=O)NCN(C)/C=C\c1ccc(F)cc1

| conformer | shape | energy above the lowest (kcal/mol) |
| --- | --- | --- |
| 1 | C1-C2-N4-C5 179°; C2-N4-C5-N6 89°; N4-C5-N6-C7 -88°; C5-N6-C8-C9 19°; C8-C9-C10-C11 -125° | 0.00 |
| 2 | C1-C2-N4-C5 180°; C2-N4-C5-N6 98°; N4-C5-N6-C7 -69°; C5-N6-C8-C9 52°; C8-C9-C10-C11 30° | 0.22 |
| 3 | C1-C2-N4-C5 -176°; C2-N4-C5-N6 94°; N4-C5-N6-C7 -77°; C5-N6-C8-C9 -147°; C8-C9-C10-C11 -134° | 1.24 |
| 4 | C1-C2-N4-C5 -179°; C2-N4-C5-N6 95°; N4-C5-N6-C7 -75°; C5-N6-C8-C9 -148°; C8-C9-C10-C11 49° | 1.29 |
| 5 | C1-C2-N4-C5 173°; C2-N4-C5-N6 -102°; N4-C5-N6-C7 -166°; C5-N6-C8-C9 -168°; C8-C9-C10-C11 19° | 1.56 |

### CC(=O)NCN(C)/C=C/c1ccc(N)cc1

| conformer | shape | energy above the lowest (kcal/mol) |
| --- | --- | --- |
| 1 | C1-C2-N4-C5 -171°; C2-N4-C5-N6 94°; N4-C5-N6-C7 -67°; C5-N6-C8-C9 -144°; C8-C9-C10-C11 22° | 0.00 |
| 2 | C1-C2-N4-C5 -172°; C2-N4-C5-N6 95°; N4-C5-N6-C7 -68°; C5-N6-C8-C9 -145°; C8-C9-C10-C11 18° | 0.05 |
| 3 | C1-C2-N4-C5 -177°; C2-N4-C5-N6 98°; N4-C5-N6-C7 -66°; C5-N6-C8-C9 -145°; C8-C9-C10-C11 -158° | 0.06 |
| 4 | C1-C2-N4-C5 176°; C2-N4-C5-N6 -97°; N4-C5-N6-C7 66°; C5-N6-C8-C9 145°; C8-C9-C10-C11 -23° | 0.12 |
| 5 | C1-C2-N4-C5 171°; C2-N4-C5-N6 -96°; N4-C5-N6-C7 71°; C5-N6-C8-C9 -9°; C8-C9-C10-C11 20° | 1.06 |

### CC(=O)NCN(C)/C=C\c1ccc(N)cc1

| conformer | shape | energy above the lowest (kcal/mol) |
| --- | --- | --- |
| 1 | C1-C2-N4-C5 178°; C2-N4-C5-N6 94°; N4-C5-N6-C7 -82°; C5-N6-C8-C9 15°; C8-C9-C10-C11 -120° | 0.00 |
| 2 | C1-C2-N4-C5 -177°; C2-N4-C5-N6 96°; N4-C5-N6-C7 -73°; C5-N6-C8-C9 50°; C8-C9-C10-C11 -152° | 0.58 |
| 3 | C1-C2-N4-C5 -178°; C2-N4-C5-N6 96°; N4-C5-N6-C7 -75°; C5-N6-C8-C9 45°; C8-C9-C10-C11 -148° | 0.62 |
| 4 | C1-C2-N4-C5 -177°; C2-N4-C5-N6 95°; N4-C5-N6-C7 -76°; C5-N6-C8-C9 43°; C8-C9-C10-C11 -146° | 0.88 |
| 5 | C1-C2-N4-C5 180°; C2-N4-C5-N6 89°; N4-C5-N6-C7 -98°; C5-N6-C8-C9 -45°; C8-C9-C10-C11 -50° | 0.93 |

### CC(=O)NCN(C)/C=C/c1ccccc1

| conformer | shape | energy above the lowest (kcal/mol) |
| --- | --- | --- |
| 1 | C1-C2-N4-C5 -172°; C2-N4-C5-N6 93°; N4-C5-N6-C7 -68°; C5-N6-C8-C9 -148°; C8-C9-C10-C11 19° | 0.00 |
| 2 | C1-C2-N4-C5 -176°; C2-N4-C5-N6 96°; N4-C5-N6-C7 -67°; C5-N6-C8-C9 -146°; C8-C9-C10-C11 23° | 0.00 |
| 3 | C1-C2-N4-C5 176°; C2-N4-C5-N6 -98°; N4-C5-N6-C7 72°; C5-N6-C8-C9 -9°; C8-C9-C10-C11 -162° | 0.89 |
| 4 | C1-C2-N4-C5 173°; C2-N4-C5-N6 -95°; N4-C5-N6-C7 73°; C5-N6-C8-C9 -11°; C8-C9-C10-C11 -9° | 1.18 |
| 5 | C1-C2-N4-C5 -173°; C2-N4-C5-N6 94°; N4-C5-N6-C7 -72°; C5-N6-C8-C9 11°; C8-C9-C10-C11 14° | 1.20 |